Proton affinities (calculated, isolated molecules, 298.15 K, ±0.5 kcal/mol)

C=C(C)C1=CC(C#N)C1:

ion formed              atom  proton affinity (kcal/mol)
C=C(C)C1=CC(C#[NH+])C1  N     195.1

C=CC1C=C(COC)C1:

ion formed           atom  proton affinity (kcal/mol)
C=CC1C=C(C[OH+]C)C1  O     196.2

C=CCC1=CC(CN)C1:

ion formed            atom  proton affinity (kcal/mol)
C=CCC1=CC(C[NH3+])C1  N     224.8

CC#CC1=CC(CO)C1:

ion formed            atom  proton affinity (kcal/mol)
CC#CC1=CC(C[OH2+])C1  O     194.8